Bond dissociation enthalpies, calculated (gas phase, 298.15 K, machine-learned potential, ±2 kJ/mol):

FC(F)(F)OC1CCC2OCSCC21:

bond,radicals formed,bond dissociation enthalpy (kJ/mol)
C-F,[F] (fluorine atom) + F[C](F)OC1CCC2OCSCC21,544.0
C-O,F[C](F)F + [O]C1CCC2OCSCC12,437.0
C-H,FC(F)(F)OC1C[CH]C2OCSCC21 + [H] (hydrogen atom),423.5
C-H,FC(F)(F)OC1[CH]CC2OCSCC12 + [H] (hydrogen atom),419.0
C-O,[O]C(F)(F)F + [CH]1CCC2OCSCC12,415.4
C-H,FC(F)(F)O[C]1CCC2OCSCC12 + [H] (hydrogen atom),415.2
C-H,FC(F)(F)OC1CCC2OCSC[C]21 + [H] (hydrogen atom),408.2
C-H,FC(F)(F)OC1CCC2OCS[CH]C21 + [H] (hydrogen atom),402.9
C-H,FC(F)(F)OC1CC[C]2OCSCC21 + [H] (hydrogen atom),401.7
C-H,FC(F)(F)OC1CCC2O[CH]SCC21 + [H] (hydrogen atom),389.3

CSc1csc(C(C)(C)C)n1:

bond,radicals formed,bond dissociation enthalpy (kJ/mol)
C-H,CSc1[c]sc(C(C)(C)C)n1 + [H] (hydrogen atom),498.6
C-H,[CH2]C(C)(C)c1nc(SC)cs1 + [H] (hydrogen atom),428.0
C-C,CSc1cs[c]n1 + C[C](C)C (tert-butyl radical),426.0
C-H,[CH2]Sc1csc(C(C)(C)C)n1 + [H] (hydrogen atom),396.3
C-S,C[S] + CC(C)(C)c1n[c]cs1,369.3
C-C,CSc1csc([C](C)C)n1 + [CH3] (methyl radical),303.7
C-S,[CH3] (methyl radical) + CC(C)(C)c1nc([S])cs1,279.6

C=CCC=NCC#N:

bond,radicals formed,bond dissociation enthalpy (kJ/mol)
C-H,[CH]=CCC=NCC#N + [H] (hydrogen atom),465.8
C-H,C=[C]CC=NCC#N + [H] (hydrogen atom),455.0
C-C,[CH2]N=CCC=C + [C]#N,442.6
C-H,C=CC[C]=NCC#N + [H] (hydrogen atom),412.4
C-C,[CH]=C (vinyl radical) + [CH2]C=NCC#N,375.2
C-H,C=CCC=N[CH]C#N + [H] (hydrogen atom),349.9
C-H,C=C[CH]C=NCC#N + [H] (hydrogen atom),329.3
C-C,[CH2]C=C (allyl radical) + [CH]=NCC#N,322.4
C-N,C=CCC=[N] + [CH2]C#N,272.6

CC(=O)Oc1ccccc1O:

bond,radicals formed,bond dissociation enthalpy (kJ/mol)
C-H,CC(=O)Oc1ccc[c]c1O + [H] (hydrogen atom),480.3
C-H,CC(=O)Oc1[c]cccc1O + [H] (hydrogen atom),478.3
C-H,CC(=O)Oc1c[c]ccc1O + [H] (hydrogen atom),476.4
C-O,CC(=O)Oc1[c]cccc1 + [OH] (hydroxyl radical),475.6
C-H,CC(=O)Oc1cc[c]cc1O + [H] (hydrogen atom),473.7
C-O,CC([O])=O + Oc1[c]cccc1,424.6
C-H,[CH2]C(=O)Oc1ccccc1O + [H] (hydrogen atom),412.0
C-C,[CH3] (methyl radical) + O=[C]Oc1ccccc1O,394.9
O-H,CC(=O)Oc1ccccc1[O] + [H] (hydrogen atom),367.7
C-O,C[C]=O (acetyl radical) + [O]c1ccccc1O,286.0

CO[SiH2]CCO:

bond,radicals formed,bond dissociation enthalpy (kJ/mol)
O-Si,C[O] (methoxy radical) + OCC[SiH2],484.3
O-H,CO[SiH2]CC[O] + [H] (hydrogen atom),445.1
C-H,CO[SiH2][CH]CO + [H] (hydrogen atom),412.2
C-H,[CH2]O[SiH2]CCO + [H] (hydrogen atom),404.0
C-H,CO[SiH2]C[CH]O + [H] (hydrogen atom),392.5
C-O,[CH3] (methyl radical) + [O][SiH2]CCO,389.4
Si-H,CO[SiH]CCO + [H] (hydrogen atom),387.5
C-O,[CH2]C[SiH2]OC + [OH] (hydroxyl radical),387.5
C-Si,CO[SiH2] + [CH2]CO,377.2
C-C,[CH2][SiH2]OC + [CH2]O,354.7

CC(=O)CN(C)C(=O)CNC(C)=O:

bond,radicals formed,bond dissociation enthalpy (kJ/mol)
N-H,CC(=O)CN(C)C(=O)C[N]C(C)=O + [H] (hydrogen atom),458.1
C-H,[CH2]C(=O)NCC(=O)N(C)CC(C)=O + [H] (hydrogen atom),412.1
C-N,CC(=O)CN(C)C(=O)C[NH] + C[C]=O (acetyl radical),409.3
C-H,[CH2]C(=O)CN(C)C(=O)CNC(C)=O + [H] (hydrogen atom),404.9
C-N,C[N]CC(C)=O + CC(=O)NC[C]=O,398.4
C-N,[CH2]C(=O)N(C)CC(C)=O + CC([NH])=O,396.4
C-H,[CH2]N(CC(C)=O)C(=O)CNC(C)=O + [H] (hydrogen atom),393.9
C-H,CC(=O)[CH]N(C)C(=O)CNC(C)=O + [H] (hydrogen atom),388.3
C-N,CC(=O)C[N]C(=O)CNC(C)=O + [CH3] (methyl radical),380.1
C-C,CC(=O)CN(C)C(=O)CN[C]=O + [CH3] (methyl radical),372.6
C-N,[CH2]C(C)=O + C[N]C(=O)CNC(C)=O,359.3
C-C,[CH3] (methyl radical) + CC(=O)NCC(=O)N(C)C[C]=O,358.8
C-H,CC(=O)CN(C)C(=O)[CH]NC(C)=O + [H] (hydrogen atom),355.6
C-C,CC(=O)CN(C)[C]=O + [CH2]NC(C)=O,346.2
C-C,C[C]=O (acetyl radical) + [CH2]N(C)C(=O)CNC(C)=O,319.2

CC(=O)NCNC(=O)NCN(C)C:

bond,radicals formed,bond dissociation enthalpy (kJ/mol)
N-H,CC(=O)[N]CNC(=O)NCN(C)C + [H] (hydrogen atom),454.5
N-H,CC(=O)NC[N]C(=O)NCN(C)C + [H] (hydrogen atom),442.7
N-H,CC(=O)NCNC(=O)[N]CN(C)C + [H] (hydrogen atom),440.8
C-N,C[C]=O (acetyl radical) + CN(C)CNC(=O)NC[NH],413.2
C-N,CC(=O)NC[NH] + CN(C)CN[C]=O,407.9
C-N,CC(=O)NCN[C]=O + CN(C)C[NH],405.9
C-H,[CH2]C(=O)NCNC(=O)NCN(C)C + [H] (hydrogen atom),405.5
C-H,CC(=O)N[CH]NC(=O)NCN(C)C + [H] (hydrogen atom),397.4
C-N,CC([NH])=O + [CH2]NC(=O)NCN(C)C,390.5
C-H,CC(=O)NCNC(=O)N[CH]N(C)C + [H] (hydrogen atom),385.8
C-H,[CH2]N(C)CNC(=O)NCNC(C)=O + [H] (hydrogen atom),385.7
C-N,[CH2]NC(C)=O + CN(C)CNC([NH])=O,376.8
C-C,[CH3] (methyl radical) + CN(C)CNC(=O)NCN[C]=O,371.2
C-N,CC(=O)NCNC([NH])=O + [CH2]N(C)C,364.3
C-N,C[N]CNC(=O)NCNC(C)=O + [CH3] (methyl radical),339.8
C-N,[CH2]NC(=O)NCNC(C)=O + C[N]C,320.8